Reaction enthalpies from bond strengths (calculated, isolated molecules, 298.15 K, bond dissociation enthalpies in kJ/mol, ±2 kJ/mol):

COCCC(O)Oc1ccccc1 + C -> COCC(C)C(O)Oc1ccccc1 + [H][H]; broken C-H in COCCC(O)Oc1ccccc1 429.2, C-H in C 438.0; formed C-C in COCC(C)C(O)Oc1ccccc1 373.6, H-H in [H][H] 435.4; ΔH 867.2 - 809.0 = 58.2 kJ/mol

OB(O)c1ccc(C2CO2)o1 + CCl -> C + OB(O)c1ccc(C2(Cl)CO2)o1; broken H-C in OB(O)c1ccc(C2CO2)o1 403.0, C-Cl in CCl 349.7; formed H-C in C 438.0, C-Cl in OB(O)c1ccc(C2(Cl)CO2)o1 336.4; ΔH 752.7 - 774.4 = -21.7 kJ/mol

CC(CC=O)CN(C)C + O -> CC(O)CN(C)C + CC=O; broken C-C in CC(CC=O)CN(C)C 343.2, O-H in O 496.4; formed C-O in CC(O)CN(C)C 409.3, C-H in CC=O 398.6; ΔH 839.6 - 807.9 = 31.7 kJ/mol